**Proton affinities (computed, gas phase, 298.15 K, ±1.8 kJ/mol)**

CC(C=O)CO

ion formed,atom,proton affinity (kJ/mol)
CC(C=[OH+])CO,O,834.2

CC(CO)B(O)O

ion formed,atom,proton affinity (kJ/mol)
CC(C[OH2+])B(O)O,O,840.0
CC(CO)B(O)[OH2+],O,778.9